Calculated conformers (gas phase, atoms numbered as in the SMILES, hydrogens last, from a machine-learned potential, ±0.4 kJ/mol)

**CC(=O)Nc1cc(-c2ccccc2)no1**

conformer	shape	relative energy (kJ/mol)
1	C1-C2-N4-C5 179°; C2-N4-C5-C6 1°; C6-C7-C8-C9 179°	0.00
2	C1-C2-N4-C5 -1°; C2-N4-C5-C6 2°; C6-C7-C8-C9 172°	11.20
3	C1-C2-N4-C5 -1°; C2-N4-C5-C6 -179°; C6-C7-C8-C9 0°	14.50
4	C1-C2-N4-C5 -178°; C2-N4-C5-C6 180°; C6-C7-C8-C9 0°	27.81

**CC(=O)Nc1cc(Br)on1**

conformer	shape	relative energy (kJ/mol)
1	C1-C2-N4-C5 -179°; C2-N4-C5-C6 0°	0.00
2	C1-C2-N4-C5 0°; C2-N4-C5-C6 -180°	13.49
3	C1-C2-N4-C5 1°; C2-N4-C5-C6 -1°	16.67
4	C1-C2-N4-C5 -177°; C2-N4-C5-C6 180°	29.73

**CC(=O)Nc1cc(C)no1**

conformer	shape	relative energy (kJ/mol)
1	C1-C2-N4-C5 -177°; C2-N4-C5-C6 -1°	0.00
2	C1-C2-N4-C5 -178°; C2-N4-C5-C6 0°	0.06
3	C1-C2-N4-C5 -3°; C2-N4-C5-C6 -168°	13.81
4	C1-C2-N4-C5 0°; C2-N4-C5-C6 1°	15.12

**CC(=O)Nc1cc(C)on1**

conformer	shape	relative energy (kJ/mol)
1	C1-C2-N4-C5 179°; C2-N4-C5-C6 1°	0.00
2	C1-C2-N4-C5 0°; C2-N4-C5-C6 -180°	12.21
3	C1-C2-N4-C5 1°; C2-N4-C5-C6 0°	15.49
4	C1-C2-N4-C5 -177°; C2-N4-C5-C6 179°	30.26